# Bond lengths and angles (computed, gas phase, atoms numbered as in the SMILES, hydrogens last)

## COC(=O)[C@@H](O)C(=O)CC(C)C

bond,length (Å)
C1-O2,1.437
O2-C3,1.324
C3=O4,1.208
C3-C5,1.519
C5-O6,1.399
C5-C7,1.536
C7=O8,1.207
C7-C9,1.508
C9-C10,1.523
C10-C11,1.523
C10-C12,1.524

angle,value (degrees)
C1-O2-C3,114.8
O2-C3-O4,125.2
O2-C3-C5,112.7
O4-C3-C5,122.0
C3-C5-O6,109.3
C3-C5-C7,108.7
O6-C5-C7,111.3
C5-C7-O8,120.0
C5-C7-C9,116.1
O8-C7-C9,123.9
C7-C9-C10,113.6
C9-C10-C11,110.0
C9-C10-C12,110.7
C11-C10-C12,110.7

## C=Cc1nnnc2c1C[C@@H](C(N)=O)C[C@@H]2[Si](C)(C)C

bond,length (Å)
C1=C2,1.336
C2-C3,1.469
C3:N4,1.345
N4:N5,1.312
N5:N6,1.321
N6:C7,1.340
C7:C8,1.392
C8-C9,1.505
C9-C10,1.523
C10-C11,1.523
C11-N12,1.361
C11=O13,1.215
C10-C14,1.534
C14-C15,1.530
C15-Si16,1.909
Si16-C17,1.861
Si16-C18,1.875
Si16-C19,1.866
C8:C3,1.392
C15-C7,1.501

angle,value (degrees)
C1-C2-C3,123.4
C2-C3-N4,116.3
C2-C3-C8,122.3
N4-C3-C8,121.4
C3-N4-N5,120.5
N4-N5-N6,121.2
N5-N6-C7,120.6
N6-C7-C8,121.3
N6-C7-C15,115.6
C8-C7-C15,123.0
C7-C8-C9,122.4
C7-C8-C3,114.9
C9-C8-C3,122.6
C8-C9-C10,112.7

## N[C@@H]1CN[C@H](S(=O)(=O)c2ccc3nncnc3c2)S1

bond,length (Å)
N1-C2,1.433
C2-C3,1.550
C3-N4,1.460
N4-C5,1.434
C5-S6,1.811
S6=O7,1.430
S6=O8,1.437
S6-C9,1.772
C9:C10,1.419
C10:C11,1.366
C11:C12,1.417
C12:N13,1.363
N13:N14,1.297
N14:C15,1.366
C15:N16,1.310
N16:C17,1.354
C17:C18,1.416
C5-S19,1.812
S19-C2,1.856
C18:C9,1.369
C17:C12,1.408

angle,value (degrees)
N1-C2-C3,109.4
N1-C2-S19,116.8
C3-C2-S19,105.7
C2-C3-N4,112.6
C3-N4-C5,110.1
N4-C5-S6,110.5
N4-C5-S19,109.3
S6-C5-S19,108.8
C5-S6-O7,107.5
C5-S6-O8,108.3
C5-S6-C9,103.1
O7-S6-O8,120.9
O7-S6-C9,108.2
O8-S6-C9,107.5

## c1ccc(/N=N/[C@@H]2OCCCCS2)nc1

bond,length (Å)
C1:C2,1.390
C2:C3,1.386
C3:C4,1.394
C4-N5,1.433
N5=N6,1.244
N6-C7,1.462
C7-O8,1.385
O8-C9,1.429
C9-C10,1.518
C10-C11,1.525
C11-C12,1.526
C12-S13,1.813
C4:N14,1.328
N14:C15,1.335
C15:C1,1.389
S13-C7,1.821

angle,value (degrees)
C2-C1-C15,118.5
C1-C2-C3,118.8
C2-C3-C4,117.7
C3-C4-N5,121.9
C3-C4-N14,124.5
N5-C4-N14,113.6
C4-N5-N6,112.8
N5-N6-C7,111.3
N6-C7-O8,104.8
N6-C7-S13,106.9
O8-C7-S13,114.5
C7-O8-C9,116.2
O8-C9-C10,109.6
C9-C10-C11,115.2

## NC(=O)c1ccc(CCO)nc1

bond,length (Å)
N1-C2,1.363
C2=O3,1.216
C2-C4,1.494
C4:C5,1.393
C5:C6,1.382
C6:C7,1.398
C7-C8,1.505
C8-C9,1.524
C9-O10,1.411
C7:N11,1.339
N11:C12,1.335
C12:C4,1.389

angle,value (degrees)
N1-C2-O3,122.4
N1-C2-C4,116.3
O3-C2-C4,121.3
C2-C4-C5,118.4
C2-C4-C12,123.8
C5-C4-C12,117.7
C4-C5-C6,119.0
C5-C6-C7,119.5
C6-C7-C8,121.1
C6-C7-N11,121.6
C8-C7-N11,117.2
C7-C8-C9,113.6
C8-C9-O10,112.5
C7-N11-C12,118.5